Acidities (calculated, gas phase, 298.15 K, ±0.5 kcal/mol):

O=C(O)CC(=O)CS:

| ion formed | atom | deprotonation enthalpy (kcal/mol) |
| --- | --- | --- |
| O=C(O)[CH-]C(=O)CS | C | 324.5 |
| O=C(O)CC(=O)C[S-] | S | 325.3 |
| O=C([O-])CC(=O)CS | O | 328.8 |

O=C(O)CC(=O)C[N+](=O)[O-]:

| ion formed | atom | deprotonation enthalpy (kcal/mol) |
| --- | --- | --- |
| O=C(O)CC(=O)[CH-][N+](=O)[O-] | C | 314.1 |
| O=C(O)[CH-]C(=O)C[N+](=O)[O-] | C | 324.2 |
| O=C([O-])CC(=O)C[N+](=O)[O-] | O | 324.5 |

O=C(O)CC(=O)Cc1ccccc1:

| ion formed | atom | deprotonation enthalpy (kcal/mol) |
| --- | --- | --- |
| O=C(O)CC(=O)[CH-]c1ccccc1 | C | 328.0 |
| O=C(O)[CH-]C(=O)Cc1ccccc1 | C | 328.1 |
| O=C([O-])CC(=O)Cc1ccccc1 | O | 332.6 |

O=C(O)CCC(=O)CBr:

| ion formed | atom | deprotonation enthalpy (kcal/mol) |
| --- | --- | --- |
| O=C(O)CCC(=O)[CH-]Br | C | 333.1 |
| O=C([O-])CCC(=O)CBr | O | 334.3 |
| O=C(O)C[CH-]C(=O)CBr | C | 334.7 |
| O=C(O)[CH-]CC(=O)CBr | C | 354.0 |

O=C(O)CCC(=O)CCO:

| ion formed | atom | deprotonation enthalpy (kcal/mol) |
| --- | --- | --- |
| O=C([O-])CCC(=O)CCO | O | 330.7 |
| O=C(O)C[CH-]C(=O)CCO | C | 336.8 |
| O=C(O)CCC(=O)[CH-]CO | C | 353.1 |
| O=C(O)[CH-]CC(=O)CCO | C | 355.7 |

O=CCC(=O)CC=O:

| ion formed | atom | deprotonation enthalpy (kcal/mol) |
| --- | --- | --- |
| O=C[CH-]C(=O)CC=O | C | 329.1 |